Acidities (computed, gas phase, 298.15 K, machine-learned potential, ±2 kJ/mol)

COC(=O)CC(=N)OCC1CCC1

ion formed: atom; deprotonation enthalpy (kJ/mol)
COC(=O)[CH-]C(=N)OCC1CCC1: C; 1451

COC(=O)CC(=N)OCCCl

COC(=O)[CH-]C(=N)OCCCl: C; 1430

COC(=O)CC(=N)OCCl

COC(=O)[CH-]C(=N)OCCl: C; 1426

COC(=O)COC(=N)CC1CCC1

COC(=O)[CH-]OC(=N)CC1CCC1: C; 1525

COC(=O)COC(=N)CCC#N

COC(=O)[CH-]OC(=N)CCC#N: C; 1493
COC(=O)COC(=N)C[CH-]C#N: C; 1525

COC(=O)COC(C)=N

COC(=O)[CH-]OC(C)=N: C; 1528